Conformers of OB(O)CC(=S)OCF, computed (isolated molecules, atoms numbered as in the SMILES, hydrogens last, ±0.4 kJ/mol)

conformer: shape | energy above the lowest (kJ/mol)
1: H10-O1-B2-O3 -1°; O1-B2-O3-H11 180°; O1-B2-C4-C5 144°; B2-C4-C5-S6 67°; C4-C5-O7-C8 175° | 0.00
2: H10-O1-B2-O3 1°; O1-B2-O3-H11 -179°; O1-B2-C4-C5 -147°; B2-C4-C5-S6 -60°; C4-C5-O7-C8 -179° | 0.37